Calculated proton affinities of COC(=O)COC(=O)OCC(C)(C)C (gas phase, 298.15 K, from a machine-learned potential, ±2 kJ/mol)

{"ion_formed": "COC(=[OH+])COC(=O)OCC(C)(C)C", "atom": "O", "proton_affinity_kj_per_mol": 866.0}
{"ion_formed": "COC(=O)COC(=[OH+])OCC(C)(C)C", "atom": "O", "proton_affinity_kj_per_mol": 856.9}
{"ion_formed": "COC(=O)C[OH+]C(=O)OCC(C)(C)C", "atom": "O", "proton_affinity_kj_per_mol": 786.2}
{"ion_formed": "COC(=O)COC(=O)[OH+]CC(C)(C)C", "atom": "O", "proton_affinity_kj_per_mol": 775.4}